Distorted molecules: calculated positions (pm) and forces (nN, ±0.014); atoms in the order of the SMILES, hydrogens last

OC[C@H]1CC[C@H](Oc2ccccc2)C1

Energy above the relaxed shape: 80 zJ

O1: at (30.4, 332.1, 223.7); force (-0.520, -0.108, -0.257)
C2: at (-91.7, 274.4, 178.2); force (-2.706, 3.795, -1.497)
C3: at (-60.1, 181.1, 63.2); force (-0.237, 0.347, -0.170)
C4: at (11.5, 251.4, -54.9); force (0.001, -0.023, -0.040)
C5: at (144.6, 177.2, -72.4); force (-0.008, 0.010, 0.048)
C6: at (116.6, 37.9, -19.0); force (0.010, -0.006, -0.041)
O7: at (39.3, -28.3, -119.6); force (-0.012, -0.001, -0.010)
C8: at (6.1, -158.8, -100.8); force (0.028, 0.028, 0.058)
C9: at (55.9, -239.6, 1.3); force (-0.012, 0.003, -0.022)
C10: at (15.3, -372.7, 9.2); force (0.017, -0.011, 0.033)
C11: at (-74.0, -425.9, -82.5); force (-0.010, 0.024, -0.039)
C12: at (-123.1, -344.4, -184.4); force (-0.034, -0.039, -0.036)
C13: at (-83.6, -211.9, -193.6); force (-0.023, 0.004, -0.043)
C14: at (32.6, 65.6, 104.9); force (-0.013, -0.028, 0.114)
H15: at (10.5, 392.3, 295.5); force (-0.024, 0.005, 0.034)
H16: at (-139.8, 218.7, 259.1); force (-0.222, 0.319, -0.071)
H17: at (-174.1, 368.2, 138.0); force (3.663, -4.316, 1.830)
H18: at (-155.1, 140.1, 28.6); force (0.027, 0.012, 0.023)
H19: at (-48.6, 242.9, -145.3); force (0.013, 0.003, 0.034)
H20: at (27.2, 357.2, -34.5); force (-0.017, -0.007, 0.009)
H21: at (180.1, 174.6, -175.2); force (0.008, -0.001, -0.025)
H22: at (221.6, 222.6, -9.9); force (-0.003, -0.007, -0.016)
H23: at (207.5, -19.2, 0.6); force (-0.005, 0.006, 0.019)
H24: at (125.0, -200.7, 74.5); force (0.000, 0.001, -0.003)
H25: at (54.3, -434.6, 88.8); force (0.004, -0.003, 0.002)
H26: at (-105.2, -529.0, -75.1); force (0.006, -0.011, 0.000)
H27: at (-192.7, -384.2, -257.0); force (0.030, 0.017, 0.033)
H28: at (-120.7, -147.5, -272.1); force (0.006, -0.014, 0.022)
H29: at (-22.4, -21.8, 139.5); force (0.000, 0.008, -0.010)
H30: at (98.9, 98.5, 185.0); force (0.034, -0.009, 0.020)

Bond to hydrogen, length, relaxed length, force on H away from its neighbour:
O1–H15 95.8 95.8 0.034
C2–H16 109.4 109.4 -0.117
C2–H17 131.2 109.4 -5.949
C3–H18 109.1 109.1 -0.035
C4–H19 108.9 108.9 -0.036
C4–H20 108.9 108.9 -0.008
C5–H21 108.8 108.8 0.026
C5–H22 109.1 109.1 -0.014
C6–H23 109.1 109.1 -0.004
C9–H24 107.9 107.9 -0.002
C10–H25 108.1 108.1 0.005
C11–H26 108.0 108.0 0.009
C12–H27 108.2 108.2 -0.048
C13–H28 108.1 108.1 -0.026
C14–H29 108.9 108.9 -0.010
C14–H30 109.1 109.1 0.033

C=C[C@H](O/C=C/CC)c1ccc(OC)cc1

Energy above the relaxed shape: 37 zJ

C1: at (-239.8, 340.4, -136.0); force (0.005, -0.017, -0.001)
C2: at (-136.3, 261.2, -162.6); force (-0.029, -0.018, 0.012)
C3: at (-122.7, 118.5, -117.9); force (-0.002, -0.006, -0.036)
O4: at (-238.2, 84.8, -43.0); force (0.014, 0.074, 0.007)
C5: at (-260.0, -47.2, -18.6); force (-0.055, -0.036, 0.008)
C6: at (-186.7, -152.1, -56.1); force (-0.074, 0.025, -0.109)
C7: at (-224.3, -292.6, -19.9); force (0.568, 0.348, 1.225)
C8: at (-114.6, -356.8, 70.5); force (-1.078, -4.829, -7.732)
C9: at (4.2, 100.3, -37.5); force (0.009, 0.008, 0.055)
C10: at (117.1, 42.8, -93.4); force (-0.040, 0.004, -0.023)
C11: at (235.5, 29.2, -20.8); force (0.038, -0.011, 0.020)
C12: at (239.9, 73.8, 110.7); force (0.016, 0.004, -0.006)
O13: at (349.1, 65.3, 191.3); force (0.004, -0.007, 0.007)
C14: at (465.5, 8.0, 135.3); force (-0.050, -0.025, -0.031)
C15: at (126.6, 131.9, 168.3); force (-0.037, 0.012, 0.016)
C16: at (10.5, 145.4, 94.7); force (0.015, -0.014, -0.039)
H17: at (-324.4, 304.6, -79.2); force (0.008, 0.004, -0.001)
H18: at (-241.0, 442.5, -171.1); force (-0.007, 0.009, 0.003)
H19: at (-51.7, 298.2, -219.3); force (0.017, 0.009, -0.006)
H20: at (-117.4, 54.1, -206.6); force (0.000, 0.016, 0.016)
H21: at (-351.1, -59.8, 38.6); force (0.017, 0.013, -0.009)
H22: at (-94.1, -138.7, -110.5); force (-0.007, -0.008, 0.007)
H23: at (-241.7, -350.6, -110.9); force (0.342, -0.232, 0.238)
H24: at (-318.5, -292.0, 35.1); force (-0.124, 0.062, -0.074)
H25: at (-21.4, -362.7, 8.9); force (-0.797, 0.373, 1.179)
H26: at (-143.1, -463.9, 86.5); force (0.397, 1.387, 0.429)
H27: at (-99.6, -307.4, 156.4); force (0.792, 2.828, 4.835)
H28: at (113.7, 6.5, -195.5); force (0.005, -0.002, -0.008)
H29: at (321.4, -16.5, -67.4); force (0.003, 0.004, -0.003)
H30: at (540.8, 10.7, 213.2); force (0.025, 0.005, 0.026)
H31: at (448.1, -95.4, 105.1); force (0.002, 0.013, 0.009)
H32: at (500.0, 65.4, 49.2); force (0.022, 0.009, -0.014)
H33: at (132.4, 166.0, 270.7); force (0.005, -0.005, -0.006)
H34: at (-77.0, 190.6, 139.3); force (-0.005, -0.001, 0.003)

Bond to hydrogen, length, relaxed length, force on H away from its neighbour:
C1–H17 108.0 108.0 -0.008
C1–H18 108.0 108.0 0.008
C2–H19 108.4 108.4 0.019
C3–H20 109.7 109.7 -0.022
C5–H21 108.3 108.3 -0.021
C6–H22 108.2 108.2 -0.010
C7–H23 109.3 109.3 -0.129
C7–H24 109.1 109.1 0.070
C8–H25 111.9 109.0 -1.333
C8–H26 112.0 108.9 -1.366
C8–H27 100.2 109.0 5.657
C10–H28 108.4 108.4 0.008
C11–H29 107.9 107.9 0.002
C14–H30 108.4 108.4 0.036
C14–H31 109.1 109.1 -0.015
C14–H32 109.1 109.1 0.023
C15–H33 108.1 108.1 -0.007
C16–H34 108.1 108.1 0.005

CC#Cc1ccc(CCl)o1

Energy above the relaxed shape: 269 zJ

C1: at (-225.9, -195.2, -284.0); force (2.264, 2.432, 2.797)
C2: at (-142.0, -105.2, -181.4); force (-21.584, -23.077, -26.327)
C3: at (-86.2, -45.6, -113.5); force (18.490, 19.706, 22.516)
C4: at (-12.4, 34.9, -23.9); force (0.277, 0.446, 0.333)
C5: at (2.5, 170.0, -12.7); force (-0.077, -0.243, -0.094)
C6: at (90.6, 191.5, 97.2); force (0.079, 0.029, 0.093)
C7: at (123.1, 68.4, 144.8); force (-0.012, 0.010, -0.009)
C8: at (207.2, 23.6, 256.8); force (-0.022, 0.053, 0.014)
Cl9: at (108.8, -25.0, 399.5); force (0.013, -0.002, -0.004)
O10: at (61.4, -28.4, 72.1); force (-0.074, 0.048, -0.089)
H11: at (-257.4, -287.9, -236.2); force (0.206, 0.234, 0.215)
H12: at (-166.2, -220.3, -371.5); force (0.184, 0.223, 0.283)
H13: at (-314.9, -142.3, -317.5); force (0.227, 0.198, 0.256)
H14: at (-44.2, 243.4, -75.8); force (0.017, 0.001, 0.018)
H15: at (125.1, 285.6, 136.3); force (-0.004, -0.023, 0.002)
H16: at (266.2, -63.4, 229.8); force (0.023, -0.024, -0.003)
H17: at (272.2, 104.0, 289.6); force (-0.008, -0.015, -0.003)

Bond to hydrogen, length, relaxed length, force on H away from its neighbour:
C1–H11 109.0 109.0 -0.164
C1–H12 108.9 108.9 -0.178
C1–H13 108.8 108.8 -0.168
C5–H14 107.5 107.5 -0.017
C6–H15 107.6 107.6 -0.021
C8–H16 108.5 108.5 0.032
C8–H17 108.5 108.5 -0.017

O=C=Cc1ccc([N+](=O)[O-])cc1

Energy above the relaxed shape: 300 zJ

O1: at (281.0, 350.8, 24.4); force (-10.722, -4.773, 2.342)
C2: at (166.4, 301.2, 47.3); force (8.075, 3.504, -2.494)
C3: at (41.1, 252.6, 60.6); force (7.089, -6.550, -3.903)
C4: at (8.3, 102.6, 25.9); force (7.150, 7.071, -0.176)
C5: at (107.3, 19.3, -28.0); force (2.841, 4.935, 1.010)
C6: at (81.8, -105.5, -58.5); force (-5.662, -6.485, -0.524)
C7: at (-51.6, -149.1, -34.1); force (-0.496, 1.282, 1.009)
N8: at (-88.6, -290.8, -65.7); force (-1.995, 7.216, 2.736)
O9: at (-201.1, -322.8, -39.6); force (-2.780, -1.505, 0.475)
O10: at (-4.6, -355.0, -113.5); force (5.064, -5.154, -3.218)
C11: at (-149.0, -63.1, 24.4); force (0.708, -9.341, -3.801)
C12: at (-114.0, 60.3, 47.6); force (-6.716, 6.764, 4.764)
H13: at (-19.4, 315.4, 107.1); force (-4.861, 3.785, 3.081)
H14: at (210.2, 50.0, -42.7); force (-0.287, 0.951, 0.168)
H15: at (144.1, -181.6, -99.3); force (1.361, 0.122, -0.333)
H16: at (-245.3, -106.8, 35.7); force (-1.011, 0.105, 0.575)
H17: at (-190.8, 131.4, 98.0); force (2.240, -1.930, -1.711)

Bond to hydrogen, length, relaxed length, force on H away from its neighbour:
C3–H13 98.8 108.1 6.831
C5–H14 108.4 108.2 -0.026
C6–H15 106.5 107.8 0.837
C11–H16 106.4 107.8 0.933
C12–H17 116.2 108.1 -3.405